Reaction energies, calculated (gas phase, 298.15 K, ±0.03 eV)

reaction,ΔH (eV)
CC(C)(C)C=CCO + Cl -> CC(C)(C)C(Cl)CCO,-0.669
CC(C)(C)C=CCO + Br -> CC(C)(C)CC(Br)CO,-0.742
CC(C)(C)C=CCO + ClCl -> CC(C)(C)C=CC(O)Cl + Cl,-1.452
CC(C)(C)C=CCO -> CC(C)(C)C=CC=O + [H][H],0.570
O=C1CC1OC(F)(F)F + CN -> CN=C1CC1OC(F)(F)F + O,-0.333
O=C1CC1OC(F)(F)F + NO -> ON=C1CC1OC(F)(F)F + O,-0.610
O=C1CC1OC(F)(F)F + O -> OC1(O)CC1OC(F)(F)F,-0.922
O=C1CC1OC(F)(F)F + CO -> COC1(O)CC1OC(F)(F)F,-1.140
COC(CC(=O)O)OC + CO -> COC(=O)CC(OC)OC + O,-0.225
COC(CC(=O)O)OC + ClCl -> COC(CC(=O)O)OCCl + Cl,-1.344
COC(CC(=O)O)OC + C -> CCC(=O)O + COCOC,0.236
COC(CC(=O)O)OC + ClCl -> COC(Cl)(CC(=O)O)OC + Cl,-1.419
NC(=O)c1nnn[nH]1 + O -> N + O=C(O)c1nnn[nH]1,0.305
NC(=O)c1nnn[nH]1 + C -> Cc1nnn[nH]1 + NC=O,0.334
OOCCC1CCC1 + ClCl -> OOCCC1(Cl)CCC1 + Cl,-1.474
OOCCC1CCC1 + CSC -> OCCC1CCC1 + CS(C)=O,-1.949
OOCCC1CCC1 + [H][H] -> OCCC1CCC1 + O,-3.272
OOCCC1CCC1 + [H][H] -> CCC(C)CCOO,-1.493
CCC(=O)N(C)CC=O + O -> CCC(=O)O + CNCC=O,0.228
CCC(=O)N(C)CC=O + [H][H] -> CCC(=O)N(C)CCO,-0.790
CCC(=O)N(C)CC=O + ClCl -> CN(CC=O)C(=O)CCCl + Cl,-1.235
CCC(=O)N(C)CC=O + CN -> CCC(=O)N(C)CC=NC + O,-0.200
CS(=O)COS(C)(=O)=O + ClCl -> CS(=O)COS(=O)(=O)CCl + Cl,-0.900
CS(=O)COS(C)(=O)=O + ClCl -> CS(=O)(=O)OCS(=O)CCl + Cl,-0.974
CS(=O)COS(C)(=O)=O + N -> CS(=O)CN + CS(=O)(=O)O,-0.114
CS(=O)COS(C)(=O)=O + O -> CS(=O)(=O)O + CS(=O)CO,0.015
[N-]=[N+]=NC(=O)CCl + ClCl -> [N-]=[N+]=NC(=O)C(Cl)Cl + Cl,-1.035
[N-]=[N+]=NC(=O)CCl + [H][H] -> NC(=O)CCl + N#N,-3.785
[N-]=[N+]=NC(=O)CCl + C#C -> O=C(CCl)n1ccnn1,-2.614
[N-]=[N+]=NC(=O)CCl + C -> CCCl + [N-]=[N+]=NC=O,0.170
COC(O)CS(C)=O + C -> COC(C)O + CS(C)=O,0.208
COC(O)CS(C)=O -> COC(=O)CS(C)=O + [H][H],0.260
COC(O)CS(C)=O + C -> CCS(C)=O + COCO,0.423
COC(O)CS(C)=O -> COC=CS(C)=O + O,0.763
OCCC1(CCO)CC1 -> C=CC1(CCO)CC1 + O,0.373
OCCC1(CCO)CC1 + [H][H] -> CC(C)(CCO)CCO,-1.421
OCCC1(CCO)CC1 + C -> CC1(CCO)CC1 + CCO,0.146
OCCC1(CCO)CC1 + ClCl -> OCCC1(C(Cl)CO)CC1 + Cl,-1.371
CN(C)COCO + ClCl -> CN(C)C(Cl)OCO + Cl,-1.529
CN(C)COCO + ClCl -> CN(CCl)COCO + Cl,-1.317
CN(C)COCO -> CN(C)COC=O + [H][H],0.179
CC(=O)CCCCC#N + [H][H] -> CC(O)CCCCC#N,-0.536
CC(=O)CCCCC#N + O -> CC(O)(O)CCCCC#N,-0.172
CC(=O)CCCCC#N + CN -> CN=C(C)CCCCC#N + O,-0.001
CC(=O)CCCCC#N + C -> C#N + CCCCCC(C)=O,0.490